Calculated geometry (isolated molecules, Å, at the energy minimum)

30
C9H18N2O
C 0.980 0.945 0.585
H -2.471 1.918 -2.054
H -1.780 -0.914 -1.939
H -3.182 -0.145 -1.206
H 1.988 1.201 0.254
C -1.281 -0.924 0.770
H 3.367 -0.538 0.114
H -1.704 1.131 0.317
H 3.679 -0.713 1.696
H -0.387 -1.460 2.668
C -1.299 0.250 -0.198
H -2.299 -1.165 1.083
N -2.010 1.093 -2.417
C 0.125 0.598 -0.615
C -0.631 1.401 -2.673
H 1.496 0.194 2.517
H -0.561 2.277 -3.311
C -2.130 0.002 -1.452
H 0.562 1.845 1.042
H -0.183 0.539 -3.180
H 0.548 -0.275 -1.140
H 1.404 -1.839 0.257
O 0.134 1.699 -1.511
N 3.246 -1.163 0.900
C 1.831 -1.401 1.159
C -0.420 -0.603 1.991
H -0.892 0.215 2.541
H -0.898 -1.810 0.255
C 1.008 -0.189 1.615
H 1.759 -2.168 1.933
SMILES: NC[C@@H]1CC[C@@H]2CNCO[C@H]2C1